**Bond strengths, calculated (gas phase, 298.15 K, ±2 kJ/mol)**

**C#CC(Oc1cnns1)(C(=O)N[Si](C)(C)C)c1nnon1**

bond	radicals formed	bond dissociation enthalpy (kJ/mol)
C-C	[C]#C + C[Si](C)(C)NC(=O)[C](Oc1cnns1)c1nnon1	445.2
C-O	C#C[C](C(=O)N[Si](C)(C)C)c1nnon1 + [O]c1cnns1	153.4
C-O	C#CC([O])(C(=O)N[Si](C)(C)C)c1nnon1 + [c]1cnns1	414.0
C-C	C#C[C](Oc1cnns1)c1nnon1 + C[Si](C)(C)N[C]=O	279.8
C-N	C#CC([C]=O)(Oc1cnns1)c1nnon1 + C[Si](C)(C)[NH]	470.4
N-Si	C#CC(Oc1cnns1)(C([NH])=O)c1nnon1 + C[Si](C)C	521.1
C-Si	C#CC(Oc1cnns1)(C(=O)N[Si](C)C)c1nnon1 + methyl radical, [CH3]	398.0
C-C	C#C[C](Oc1cnns1)C(=O)N[Si](C)(C)C + [c]1nnon1	390.2
C-H	[C]#CC(Oc1cnns1)(C(=O)N[Si](C)(C)C)c1nnon1 + hydrogen atom, [H]	562.6
C-H	C#CC(Oc1[c]nns1)(C(=O)N[Si](C)(C)C)c1nnon1 + hydrogen atom, [H]	492.2
N-H	C#CC(Oc1cnns1)(C(=O)[N][Si](C)(C)C)c1nnon1 + hydrogen atom, [H]	471.4
C-H	C#CC(Oc1cnns1)(C(=O)N[Si]([CH2])(C)C)c1nnon1 + hydrogen atom, [H]	426.0

**COC(=O)COC(=O)Cc1ccccc1**

bond	radicals formed	bond dissociation enthalpy (kJ/mol)
C-O	methyl radical, [CH3] + [O]C(=O)COC(=O)Cc1ccccc1	376.8
C-O	methoxy radical, C[O] + O=[C]COC(=O)Cc1ccccc1	422.0
C-C	CO[C]=O + [CH2]OC(=O)Cc1ccccc1	382.7
C-O	[CH2]C(=O)OC + [O]C(=O)Cc1ccccc1	349.2
C-O	COC(=O)C[O] + O=[C]Cc1ccccc1	427.2
C-C	COC(=O)CO[C]=O + benzyl radical, [CH2]c1ccccc1	345.8
C-C	[CH2]C(=O)OCC(=O)OC + phenyl radical, [c]1ccccc1	413.5
C-H	[CH2]OC(=O)COC(=O)Cc1ccccc1 + hydrogen atom, [H]	418.4
C-H	COC(=O)[CH]OC(=O)Cc1ccccc1 + hydrogen atom, [H]	390.5
C-H	COC(=O)COC(=O)[CH]c1ccccc1 + hydrogen atom, [H]	356.4
C-H	COC(=O)COC(=O)Cc1[c]cccc1 + hydrogen atom, [H]	473.4
C-H	COC(=O)COC(=O)Cc1c[c]ccc1 + hydrogen atom, [H]	471.6
C-H	COC(=O)COC(=O)Cc1cc[c]cc1 + hydrogen atom, [H]	472.4

**Nc1cncc(Cc2ccccc2)c1**

bond	radicals formed	bond dissociation enthalpy (kJ/mol)
C-N	amino radical, [NH2] + [c]1cncc(Cc2ccccc2)c1	435.9
C-C	Nc1c[c]cnc1 + benzyl radical, [CH2]c1ccccc1	381.2
C-C	[CH2]c1cncc(N)c1 + phenyl radical, [c]1ccccc1	380.4
N-H	[NH]c1cncc(Cc2ccccc2)c1 + hydrogen atom, [H]	381.9
C-H	Nc1[c]ncc(Cc2ccccc2)c1 + hydrogen atom, [H]	445.3
C-H	Nc1cn[c]c(Cc2ccccc2)c1 + hydrogen atom, [H]	452.9
C-H	Nc1cncc([CH]c2ccccc2)c1 + hydrogen atom, [H]	349.9
C-H	Nc1cncc(Cc2[c]cccc2)c1 + hydrogen atom, [H]	470.8
C-H	Nc1cncc(Cc2c[c]ccc2)c1 + hydrogen atom, [H]	470.7
C-H	Nc1cncc(Cc2cc[c]cc2)c1 + hydrogen atom, [H]	472.3
C-H	Nc1[c]c(Cc2ccccc2)cnc1 + hydrogen atom, [H]	472.4

**CC(N)CCS**

bond	radicals formed	bond dissociation enthalpy (kJ/mol)
C-C	methyl radical, [CH3] + N[CH]CCS	347.8
C-N	C[CH]CCS + amino radical, [NH2]	362.0
C-C	C[CH]N + [CH2]CS	343.8
C-C	[CH2]C(C)N + [CH2]S	352.7
C-S	[CH2]CC(C)N + sulfanyl radical, [SH]	312.4
C-H	[CH2]C(N)CCS + hydrogen atom, [H]	427.4
C-H	C[C](N)CCS + hydrogen atom, [H]	381.0
N-H	CC([NH])CCS + hydrogen atom, [H]	419.3
C-H	CC(N)[CH]CS + hydrogen atom, [H]	412.4
C-H	CC(N)C[CH]S + hydrogen atom, [H]	389.1
S-H	CC(N)CC[S] + hydrogen atom, [H]	363.6

**O=CC=CC=CCl**

bond	radicals formed	bond dissociation enthalpy (kJ/mol)
C-C	formyl radical, [CH]=O + [CH]=CC=CCl	413.7
C-C	[CH]=CC=O + [CH]=CCl	498.1
C-Cl	[CH]=CC=CC=O + chlorine atom, [Cl]	400.6
C-H	O=[C]C=CC=CCl + hydrogen atom, [H]	379.4
C-H	O=C[C]=CC=CCl + hydrogen atom, [H]	474.2
C-H	O=CC=[C]C=CCl + hydrogen atom, [H]	426.2
C-H	O=CC=C[C]=CCl + hydrogen atom, [H]	426.8
C-H	O=CC=CC=[C]Cl + hydrogen atom, [H]	458.5

**CC(Br)CCS**

bond	radicals formed	bond dissociation enthalpy (kJ/mol)
C-C	methyl radical, [CH3] + SCC[CH]Br	376.9
C-Br	C[CH]CCS + bromine atom, [Br]	302.3
C-C	C[CH]Br + [CH2]CS	372.7
C-C	[CH2]C(C)Br + [CH2]S	344.1
C-S	[CH2]CC(C)Br + sulfanyl radical, [SH]	316.5
C-H	[CH2]C(Br)CCS + hydrogen atom, [H]	417.7
C-H	C[C](Br)CCS + hydrogen atom, [H]	407.8
C-H	CC(Br)[CH]CS + hydrogen atom, [H]	401.4
C-H	CC(Br)C[CH]S + hydrogen atom, [H]	396.7
S-H	CC(Br)CC[S] + hydrogen atom, [H]	364.5

**CC(C)COC(=O)c1cccc(Cl)c1**

bond	radicals formed	bond dissociation enthalpy (kJ/mol)
C-C	methyl radical, [CH3] + C[CH]COC(=O)c1cccc(Cl)c1	373.2
C-C	isopropyl radical, C[CH]C + [CH2]OC(=O)c1cccc(Cl)c1	370.6
C-O	[CH2]C(C)C + [O]C(=O)c1cccc(Cl)c1	380.8
C-O	CC(C)C[O] + O=[C]c1cccc(Cl)c1	422.1
C-C	CC(C)CO[C]=O + Clc1c[c]ccc1	448.2
C-Cl	CC(C)COC(=O)c1c[c]ccc1 + chlorine atom, [Cl]	404.5
C-H	[CH2]C(C)COC(=O)c1cccc(Cl)c1 + hydrogen atom, [H]	426.3
C-H	C[C](C)COC(=O)c1cccc(Cl)c1 + hydrogen atom, [H]	406.5
C-H	CC(C)[CH]OC(=O)c1cccc(Cl)c1 + hydrogen atom, [H]	410.9
C-H	CC(C)COC(=O)c1[c]ccc(Cl)c1 + hydrogen atom, [H]	478.6
C-H	CC(C)COC(=O)c1c[c]cc(Cl)c1 + hydrogen atom, [H]	473.5
C-H	CC(C)COC(=O)c1cc[c]c(Cl)c1 + hydrogen atom, [H]	479.3
C-H	CC(C)COC(=O)c1[c]c(Cl)ccc1 + hydrogen atom, [H]	482.4

**CCc1ccc2ccc(C(C)C)nc2c1**

bond	radicals formed	bond dissociation enthalpy (kJ/mol)
C-C	methyl radical, [CH3] + [CH2]c1ccc2ccc(C(C)C)nc2c1	321.9
C-C	ethyl radical, [CH2]C + CC(C)c1ccc2cc[c]cc2n1	429.0
C-C	CCc1ccc2cc[c]nc2c1 + isopropyl radical, C[CH]C	404.9
C-C	C[CH]c1ccc2ccc(CC)cc2n1 + methyl radical, [CH3]	319.5
C-H	[CH2]Cc1ccc2ccc(C(C)C)nc2c1 + hydrogen atom, [H]	424.8
C-H	C[CH]c1ccc2ccc(C(C)C)nc2c1 + hydrogen atom, [H]	363.6
C-H	CCc1[c]cc2ccc(C(C)C)nc2c1 + hydrogen atom, [H]	471.9
C-H	CCc1c[c]c2ccc(C(C)C)nc2c1 + hydrogen atom, [H]	471.0
C-H	CCc1ccc2[c]cc(C(C)C)nc2c1 + hydrogen atom, [H]	468.9
C-H	CCc1ccc2c[c]c(C(C)C)nc2c1 + hydrogen atom, [H]	471.3
C-H	CCc1ccc2ccc([C](C)C)nc2c1 + hydrogen atom, [H]	359.6
C-H	[CH2]C(C)c1ccc2ccc(CC)cc2n1 + hydrogen atom, [H]	426.3
C-H	CCc1[c]c2nc(C(C)C)ccc2cc1 + hydrogen atom, [H]	480.0